**Computed tautomers (isolated molecules, 298.15 K, machine-learned potential, ±1.5 kJ/mol)**

tautomer A: tautomer B, ΔH (A to B) (kJ/mol), ΔG (A to B) (kJ/mol), B at equilibrium (%)
C#Cc1cncc(O)n1: C#Cc1cncc(=O)[nH]1, 5.2, 4.4, 14
C=CCC(N)=NO: C=CCC(=N)NO, 45.5, 46.1, <1
C=CCC(N)=NO: C=CCC(N)N=O, 106.1, 102.9, <1
CCNC(=O)CC(C)C: CCN=C(O)CC(C)C, 62.3, 62.8, <1
CCNC(=O)CC(C)C: CCNC(O)=CC(C)C, 108.3, 109.0, <1
O=C(OCO)C(O)Br: OCOC(O)=C(O)Br, 127.8, 126.5, <1
O=C(OCO)C(O)Br: O=C(Br)C(O)OCO, 47.7, 45.3, <1
C#CCCC(=O)OO: C#CCC=C(O)OO, 112.1, 108.9, <1
O=CCCO: OC=CCO, 34.0, 34.7, <1
CC(N)=CCl: CC(=N)CCl, -0.9, -2.2, 70
CC(N)=CCl: C=C(N)CCl, 12.0, 12.4, <1
CCC(=O)CCC=O: CC=C(O)CCC=O, 44.0, 45.8, <1
CCC(=O)CCC=O: CCC(O)=CCC=O, 45.0, 48.8, <1
CCC(=O)CCC=O: CCC(=O)CC=CO, 35.7, 38.3, <1
CCC(=O)CCC=O: CC=C(O)CC=CO, 85.7, 86.6, <1
C=CCC(N)CC=O: C=CCC(N)C=CO, 38.3, 36.9, <1
OCCc1ccn[nH]1: OCCc1cc[nH]n1, -2.7, -1.4, 64
C#CCOC(=O)C(N)N: C#CCOC(O)C(=N)N, 27.1, 29.7, <1
C#CCOC(=O)C(N)N: C#CCOC(O)=C(N)N, 94.0, 94.0, <1
CC(=O)NCS(=O)(=O)O: CC(O)=NCS(=O)(=O)O, 63.2, 60.6, <1
CC(=O)NCS(=O)(=O)O: C=C(O)NCS(=O)(=O)O, 117.9, 119.2, <1